## Proton affinities, computed (gas phase, 298.15 K, ±0.5 kcal/mol)

### NCCC(O)C(O)S

ion formed: atom, proton affinity (kcal/mol)
[NH3+]CCC(O)C(O)S: N, 227.5
NCCC(O)C(O)[SH2+]: S, 198.2

### CC(C)(C)CC(=O)c1cccc(CN)c1

CC(C)(C)CC(=O)c1cccc(C[NH3+])c1: N, 220.1
CC(C)(C)CC(=[OH+])c1cccc(CN)c1: O, 214.6